**Enthalpies of isomers (computed, isolated molecules, 298.15 K)**

C5H9N3S2 (±1.9 kJ/mol):

isomer: ΔH relative to the lowest isomer listed (kJ/mol)
CSc1c(CN)n[nH]c1S: 43
CSc1nc(N(C)C)ns1: 0
CS[C@@](C)(S)c1cnn[nH]1: 83

C5H5NO5 (±2 kJ/mol):

C#CCOC(=O)[C@@H](O)[N+](=O)[O-]: 509
COC(=O)C(=O)C(=O)C(N)=O: 94
CC(=O)NC(=O)C(=O)C(=O)O: 0
N#C[C@@H](O)C(=O)OCC(=O)O: 64
N#CCOC(=O)[C@@H](O)C(=O)O: 69
NC(=O)C(=O)C(=O)CC(=O)O: 12

C11H12N2 (±2 kJ/mol):

Cc1nc2ccc(C3CC3)cc2[nH]1: 31
C=Cc1ccc2nc(CC)[nH]c2c1: 0
C1=CN(Cc2ccccc2)C=CN1: 151

C6H7F3O2S (±0.9 kJ/mol):

C[S@@](=O)[C@@H](C=O)/C=C\C(F)(F)F: 8
C[S@@](=O)[C@H](C=O)/C=C\C(F)(F)F: 11
C[S@@](=O)[C@H](C=O)/C=C/C(F)(F)F: 0
C[S@@](=O)[C@@H](C=O)/C=C/C(F)(F)F: 0

C6H9ClN2OS (±0.9 kJ/mol):

CN(C#N)[C@@H]1OC[C@H](Cl)CS1: 1
CN(C#N)[C@@H]1OC[C@@H](Cl)CS1: 0

C6H7NO3 (±1.9 kJ/mol):

COC(=O)c1cc(C)on1: 113
CC(=O)Oc1coc(C)n1: 0
C=C[C@@H](C=O)/C=C/[N+](=O)[O-]: 409
C#CC[C@@H](CC(=O)O)N=O: 321

C7H13ClF2N2S (±1 kJ/mol):

CN[C@@H]1S[C@@H](C(F)F)C[C@H](Cl)[C@H]1N: 1
CN[C@@H]1S[C@@H](C(F)F)C[C@H](Cl)[C@@H]1N: 2
CN[C@@H]1S[C@@H](C(F)F)C[C@@H](Cl)[C@H]1N: 0
CN[C@@H]1S[C@H](C(F)F)C[C@@H](Cl)[C@@H]1N: 0

C7H12F3NO (±0.9 kJ/mol):

CN(C)[C@@H]1CC[C@H]1OC(F)(F)F: 0
CN(C)[C@@H]1CC[C@@H]1OC(F)(F)F: 17